Calculated bond dissociation enthalpies of CBB(O)O (gas phase, 298.15 K, some bonds left out, ±0.4 kcal/mol)

bond  radicals formed                     bond dissociation enthalpy (kcal/mol)
B-O   CB[B]O + hydroxyl radical ([OH])    128.1
B-H   C[B]B(O)O + hydrogen atom ([H])     99.7
C-B   methyl radical ([CH3]) + [BH]B(O)O  98.6
B-B   [BH]C + O[B]O                       97.4
C-H   [CH2]BB(O)O + hydrogen atom ([H])   93.7